Bonds broken and formed, calculated (gas phase, 298.15 K, bond dissociation enthalpies in kJ/mol, ±2 kJ/mol)

CC(C)Sc1nnsn1 + S (hydrogen sulfide) -> CC(C)S + Sc1nnsn1; broken C-S in CC(C)Sc1nnsn1 310.1, S-H in S (hydrogen sulfide) 380.5; formed C-S in CC(C)S 308.3, S-H in Sc1nnsn1 365.2; ΔH 690.6 - 673.5 = 17.1 kJ/mol